Enthalpies of homolysis of CCc1cccc(C2CC2)n1 (computed, gas phase, 298.15 K, ±0.5 kcal/mol)

bond,radicals formed,enthalpy of homolysis (kcal/mol)
C-H,CCc1[c]ccc(C2CC2)n1 + hydrogen atom ([H]),113.3
C-H,CCc1cc[c]c(C2CC2)n1 + hydrogen atom ([H]),113.3
C-H,CCc1c[c]cc(C2CC2)n1 + hydrogen atom ([H]),111.7
C-C,CCc1ccc[c]n1 + [CH]1CC1,110.5
C-H,CCc1cccc(C2[CH]C2)n1 + hydrogen atom ([H]),108.9
C-H,[CH2]Cc1cccc(C2CC2)n1 + hydrogen atom ([H]),102.2
C-H,CCc1cccc([C]2CC2)n1 + hydrogen atom ([H]),101.4
C-C,ethyl radical ([CH2]C) + [c]1cccc(C2CC2)n1,100.5
C-H,C[CH]c1cccc(C2CC2)n1 + hydrogen atom ([H]),87.6
C-C,methyl radical ([CH3]) + [CH2]c1cccc(C2CC2)n1,79.0